Computed positions (Å) and forces (eV/Å, ±0.009), a distorted molecule. Atoms in the order of the SMILES, hydrogens last

**C/[N+]([O-])=C/c1ccc(C(F)(F)F)cc1**

Energy above the relaxed shape: 0.33 eV

22
positions, forces
C -2.10 -2.12 2.89 2.12 -2.00 0.24
N -1.70 -1.49 1.67 0.16 1.40 -2.28
O -2.59 -1.54 0.73 0.62 -0.11 0.78
C -0.53 -0.85 1.55 -0.86 -1.30 1.90
C 0.00 -0.19 0.43 -0.18 1.10 -1.81
C 1.25 0.44 0.53 -0.37 -1.65 2.84
C 1.83 1.09 -0.49 1.91 1.81 -0.99
C 1.16 1.22 -1.69 -0.37 -0.24 -0.30
C 1.76 2.01 -2.81 -0.26 0.21 0.09
F 1.41 3.32 -2.77 0.44 -0.56 0.23
F 3.09 1.93 -2.78 0.13 0.42 0.01
F 1.37 1.57 -4.00 -0.17 -0.22 -0.47
C -0.09 0.62 -1.85 0.58 1.18 -1.08
C -0.68 -0.03 -0.82 -1.00 -1.48 1.52
H -1.29 -2.03 3.64 -0.60 0.08 -0.25
H -2.22 -3.20 2.65 -0.10 0.61 0.22
H -3.01 -1.72 3.21 -1.46 0.73 0.59
H 0.04 -0.93 2.48 0.05 0.21 -0.45
H 1.75 0.33 1.50 -0.06 0.20 -0.62
H 2.83 1.57 -0.35 -1.08 -0.57 -0.18
H -0.60 0.73 -2.80 0.01 -0.11 0.15
H -1.67 -0.49 -0.89 0.48 0.28 -0.17

Bond to hydrogen, length, relaxed length, force on H away from its neighbour:
C1–H15 1.11 1.08 -0.60
C1–H16 1.11 1.09 -0.63
C1–H17 1.04 1.09 1.73
C4–H18 1.09 1.07 -0.37
C6–H19 1.10 1.08 -0.60
C7–H20 1.12 1.09 -1.23
C13–H21 1.08 1.07 -0.15
C14–H22 1.09 1.07 -0.54